**Electron affinities of radicals, computed (isolated molecules, 298.15 K, from a machine-learned potential, ±3 kJ/mol)**

radical: anion; electron affinity (kJ/mol)
[CH2]C(=O)Oc1ccc2cccc(S)c2c1: [CH2-]C(=O)Oc1ccc2cccc(S)c2c1; 231
CC(=O)Oc1ccc2cccc([S])c2c1: CC(=O)Oc1ccc2cccc([S-])c2c1; 251